# Calculated reaction enthalpies from bond strengths (gas phase, 298.15 K, bond dissociation enthalpies in kJ/mol, machine-learned potential, ±1.9 kJ/mol)

COC=CCC#N + O -> CO + N#CCC=CO; broken C-O in COC=CCC#N 261.1, O-H in O 496.4; formed C-O in CO 384.1, O-H in N#CCC=CO 352.0; ΔH 757.5 - 736.1 = 21.4 kJ/mol